Tautomers, computed (gas phase, 298.15 K, ±0.17 to 1 kcal/mol):

tautomer A: tautomer B; ΔH (A to B) (kcal/mol); ΔG (A to B) (kcal/mol); B at equilibrium (%)
- CCOC(=O)C(O)C#N: CCOC(O)=C(O)C#N; 21.2; 20.5; <1
- CCOC(=O)C(O)C#N: CCOC(O)C(=O)C#N; 18.2; 17.7; <1
- O=C(O)C1CCCC(CO)O1: OCC1CCCC(=C(O)O)O1; 23.5; 22.5; <1
- CSc1cc(C(N)=O)on1: CSc1cc(C(=N)O)on1; 12.1; 12.6; <1
- CC(=O)CC1NC(=O)C1[Si](C)(C)C: C=C(O)CC1NC(O)=C1[Si](C)(C)C; 39.0; 40.6; <1
- CC(=O)CC1NC(=O)C1[Si](C)(C)C: CC(=O)CC1N=C(O)C1[Si](C)(C)C; 16.4; 16.6; <1
- CC(=O)CC1NC(=O)C1[Si](C)(C)C: CC(O)=CC1NC(=O)C1[Si](C)(C)C; 10.2; 11.3; <1
- CC(=O)CC1NC(=O)C1[Si](C)(C)C: CC(O)=CC1NC(O)=C1[Si](C)(C)C; 35.2; 36.4; <1
- N#Cc1c[nH]c([N+](=O)[O-])n1: N#Cc1cnc([N+](=O)[O-])[nH]1; 1.0; 0.9; 17
- CC(=O)NCC(=O)NCN: CC(O)=NCC(=O)NCN; 12.7; 12.4; <1
- CC(=O)NCC(=O)NCN: C=C(O)NCC(=O)NCN; 24.8; 25.3; <1
- CC(=O)NCC(=O)NCN: CC(=O)NC=C(O)NCN; 22.2; 22.9; <1
- CC(=O)NCC(=O)NCN: CC(O)=NC=C(O)NCN; 32.4; 32.8; <1
- C=CC(OC(C)=O)c1cccs1: C=CC(OC(=C)O)c1cccs1; 26.4; 27.0; <1
- CN(C)C1CC(C(C)(C)C)CCC1=O: CN(C)C1CC(C(C)(C)C)CC=C1O; 6.2; 6.6; <1
- CN(C)C1CC(C(C)(C)C)CCC1=O: CN(C)C1=C(O)CCC(C(C)(C)C)C1; 4.0; 3.9; <1
- C#CO: C=C=O; -33.8; -33.3; >99
- O=C(Nc1ncsn1)c1cccc(SC23CCCC2COC3)c1: O=C(N=c1ncs[nH]1)c1cccc(SC23CCCC2COC3)c1; 11.2; 11.6; <1
- O=C(Nc1ncsn1)c1cccc(SC23CCCC2COC3)c1: OC(=Nc1ncsn1)c1cccc(SC23CCCC2COC3)c1; 3.7; 3.7; <1
- CC(=O)c1ccc(C(F)(F)F)cc1O: C=C(O)c1ccc(C(F)(F)F)cc1O; 16.5; 16.5; <1
- CC(=O)c1ccc(C(F)(F)F)cc1O: C=C(O)C1=CCC(C(F)(F)F)=CC1=O; 34.2; 33.9; <1
- CC(=O)c1ccc(C(F)(F)F)cc1O: C=C(O)C1=CC=C(C(F)(F)F)CC1=O; 34.4; 33.6; <1